Enthalpies of isomers, calculated (gas phase, 298.15 K)

C7H10O4 (±0.2 kcal/mol):

| isomer | relative enthalpy (kcal/mol) |
| --- | --- |
| C=C[C@H](O/C=C/CO)C(=O)O | 0.0 |
| C=C[C@H](O/C=C\CO)C(=O)O | 0.1 |

C4H6ClNO (±0.17 kcal/mol):

| isomer | relative enthalpy (kcal/mol) |
| --- | --- |
| Cl[N@]1C[C@H]1[C@@H]1CO1 | 0.0 |
| Cl[N@]1C[C@H]1[C@H]1CO1 | 0.4 |
| Cl[N@]1C[C@@H]1[C@@H]1CO1 | 1.9 |
| Cl[N@]1C[C@@H]1[C@H]1CO1 | 2.1 |

C13H16O2 (±0.7 kcal/mol):

| isomer | relative enthalpy (kcal/mol) |
| --- | --- |
| CC(C)c1cccc(/C=C/CC(=O)O)c1 | 0.0 |
| CCc1cccc(/C=C/CC(=O)OC)c1 | 11.1 |